Computed vibrations of O=C(CCl)[C@@H](O)c1ccccc1, C9H9ClO2 (gas phase, harmonic)

Harmonic vibrations (cm^-1): 28, 53, 68, 90, 163, 207, 240, 328, 366, 410, 428, 445, 499, 562, 592, 626, 684, 712, 756, 773, 849, 862, 882, 933, 955, 992, 1009, 1019, 1048, 1092, 1120, 1162, 1174, 1197, 1209, 1223, 1269, 1294, 1322, 1348, 1378, 1428, 1466, 1489, 1531, 1636, 1651, 1765, 3040, 3094, 3177, 3179, 3185, 3193, 3201, 3210, 3715
Zero-point energy: 427 kJ/mol
Entropy at 298.15 K (vibrations below 60 cm^-1 counted as 60): 442.1 J/(mol K)
Rotational constants (GHz): 1.153, 0.617, 0.473